## Enthalpies of homolysis (calculated, gas phase, 298.15 K, machine-learned potential, ±0.5 kcal/mol)

### N#CC(C(=O)O)C(=O)O

bond	radicals formed	enthalpy of homolysis (kcal/mol)
C-C	N#C[CH]C(=O)O + O=[C]O	74.6
C-H	N#C[C](C(=O)O)C(=O)O + hydrogen atom, [H]	86.2
C-C	[C]#N + O=C(O)[CH]C(=O)O	103.2
C-O	N#CC([C]=O)C(=O)O + hydroxyl radical, [OH]	109.4
O-H	N#CC(C([O])=O)C(=O)O + hydrogen atom, [H]	112.3

### N#Cc1ccc(C(C(=O)O)C(=O)O)cc1

bond	radicals formed	enthalpy of homolysis (kcal/mol)
C-C	N#Cc1ccc([CH]C(=O)O)cc1 + O=[C]O	71.8
C-H	N#Cc1ccc([C](C(=O)O)C(=O)O)cc1 + hydrogen atom, [H]	86.3
C-C	N#Cc1cc[c]cc1 + O=C(O)[CH]C(=O)O	93.2
C-O	N#Cc1ccc(C([C]=O)C(=O)O)cc1 + hydroxyl radical, [OH]	109.3
O-H	N#Cc1ccc(C(C([O])=O)C(=O)O)cc1 + hydrogen atom, [H]	110.9
C-H	N#Cc1c[c]c(C(C(=O)O)C(=O)O)cc1 + hydrogen atom, [H]	113.7
C-H	N#Cc1[c]cc(C(C(=O)O)C(=O)O)cc1 + hydrogen atom, [H]	114.8
C-C	[C]#N + O=C(O)C(C(=O)O)c1cc[c]cc1	133.7